Computed geometry and vibrations (gas phase, Å, at the energy minimum)

C=C/C=C\OCC(=C)Br, C7H9BrO

Vibrational wavenumbers, cm⁻¹: 21, 45, 99, 128, 141, 218, 299, 349, 370, 390, 404, 438, 671, 687, 704, 749, 792, 913, 915, 919, 927, 936, 991, 1028, 1060, 1125, 1174, 1199, 1259, 1316, 1323, 1391, 1410, 1426, 1473, 1498, 1648, 1689, 1709, 3027, 3106, 3148, 3164, 3164, 3179, 3196, 3244, 3265
Zero-point energy: 372.8 kJ/mol
Entropy at 298.15 K (vibrations below 60 cm^-1 counted as 60): 425.1 J/(mol K)
Rotational constants (GHz): 4.584, 0.354, 0.343

18
C=C/C=C\OCC(=C)Br
C -0.060 1.635 -0.427
C 1.108 -2.189 0.745
C -1.506 1.664 -0.524
C -2.233 2.779 -0.375
Br 2.316 -3.631 0.980
O 0.125 -0.677 -0.864
H 1.763 0.539 -0.475
H 0.613 -2.007 2.780
H 0.466 2.558 -0.226
H -1.760 3.732 -0.176
C 0.988 -1.780 -0.694
H -0.213 -0.830 1.599
H -2.002 0.723 -0.727
H 1.982 -1.559 -1.095
H -3.309 2.762 -0.451
C 0.684 0.531 -0.568
H 0.569 -2.600 -1.274
C 0.469 -1.649 1.773

C=C/C=C/OCC(=C)C#N, C8H9NO

Vibrational wavenumbers, cm⁻¹: 48, 74, 75, 144, 162, 183, 240, 289, 290, 342, 418, 492, 533, 566, 636, 666, 757, 844, 855, 910, 943, 962, 969, 982, 1021, 1036, 1057, 1197, 1234, 1265, 1275, 1300, 1322, 1365, 1432, 1443, 1462, 1510, 1651, 1682, 1705, 2277, 3008, 3048, 3149, 3156, 3176, 3192, 3204, 3247, 3280
Zero-point energy: 395.2 kJ/mol
Entropy at 298.15 K (vibrations below 60 cm^-1 counted as 60): 427.7 J/(mol K)
Rotational constants (GHz): 3.208, 0.513, 0.444

19
C=C/C=C/OCC(=C)C#N
C 1.712 -1.626 1.226
C 0.859 -0.738 0.365
H -1.843 0.919 1.173
H 0.480 -1.306 -0.490
H 1.463 0.088 -0.024
H -2.796 2.221 -0.633
O -0.207 -0.245 1.140
N 3.735 -2.644 -0.037
H 0.631 -1.449 3.010
H -1.288 2.000 -3.292
C -1.022 0.983 -0.780
C -2.043 2.315 -2.584
H 2.141 -2.536 3.070
H -0.244 0.645 -1.451
C 1.482 -1.887 2.514
C -1.066 0.586 0.499
C -2.025 1.886 -1.317
H -2.809 2.988 -2.937
C 2.839 -2.202 0.549

C=C/C=C/OCC(=C)CC, C9H14O

Vibrational wavenumbers, cm⁻¹: 37, 62, 76, 112, 147, 170, 201, 263, 270, 298, 351, 411, 457, 488, 537, 653, 667, 719, 808, 813, 844, 900, 930, 946, 965, 985, 1009, 1020, 1030, 1036, 1108, 1119, 1196, 1229, 1254, 1284, 1300, 1302, 1321, 1359, 1393, 1414, 1419, 1461, 1462, 1486, 1508, 1511, 1518, 1650, 1700, 1710, 3001, 3020, 3042, 3064, 3066, 3117, 3122, 3146, 3153, 3153, 3191, 3194, 3242, 3244
Zero-point energy: 548.3 kJ/mol
Entropy at 298.15 K (vibrations below 60 cm^-1 counted as 60): 444.5 J/(mol K)
Rotational constants (GHz): 4.134, 0.447, 0.427

24
C=C/C=C/OCC(=C)CC
H 2.247 -0.980 2.000
C -1.522 1.998 0.403
H 1.835 -3.605 -2.331
H 1.073 -1.283 -1.918
C -0.581 1.777 -0.528
C 1.223 -1.283 0.188
H 2.887 -2.348 0.940
C -3.367 3.426 1.202
H -1.658 1.325 1.239
H 2.001 -3.893 -0.602
H 0.420 0.286 1.415
H -0.445 2.453 -1.362
H 0.025 -2.424 -1.126
H -2.240 3.823 -0.517
H -3.553 2.778 2.048
C 1.041 -2.017 -1.110
H 3.061 -2.740 -1.411
H -3.992 4.300 1.094
H -0.792 -0.617 0.480
O 0.299 0.756 -0.593
C 2.170 -1.554 1.087
C -2.398 3.152 0.320
C 0.222 -0.203 0.459
C 2.043 -3.127 -1.375

C=C/C=C\OCC(=C)CC, C9H14O

Vibrational wavenumbers, cm⁻¹: 17, 41, 83, 97, 129, 142, 219, 230, 291, 356, 368, 409, 416, 496, 584, 688, 705, 745, 792, 798, 807, 911, 913, 927, 929, 955, 990, 1019, 1029, 1052, 1102, 1108, 1130, 1196, 1255, 1288, 1308, 1315, 1329, 1364, 1386, 1404, 1413, 1459, 1477, 1489, 1502, 1509, 1520, 1647, 1702, 1706, 3033, 3036, 3041, 3084, 3105, 3118, 3123, 3140, 3147, 3163, 3177, 3195, 3229, 3243
Zero-point energy: 547.8 kJ/mol
Entropy at 298.15 K (vibrations below 60 cm^-1 counted as 60): 445.4 J/(mol K)
Rotational constants (GHz): 2.177, 0.683, 0.598

24
C=C/C=C\OCC(=C)CC
H 0.863 -0.446 -3.602
H -0.705 -1.384 -3.313
O -1.138 -0.336 0.358
H 1.596 1.160 -2.036
H 1.172 0.731 -0.386
C -1.437 -0.188 -1.029
H -1.974 -1.068 -1.393
H 1.403 -1.668 4.263
H -0.414 -2.223 -0.113
C 0.763 1.082 -1.337
H 0.715 -2.544 1.995
H -0.322 2.824 -2.045
C -0.004 -0.629 -2.981
C 0.124 2.452 -1.123
C 0.232 -0.598 2.866
C -0.427 -1.456 0.652
H 0.869 0.024 4.782
H 0.870 3.173 -0.792
C 0.869 -0.754 4.034
H -0.295 0.326 2.663
H -2.109 0.668 -1.076
H -0.652 2.408 -0.360
C 0.203 -1.607 1.825
C -0.202 0.052 -1.851

C=C/C=C/OCC(=C)CC(=O)O, C9H12O3

Vibrational wavenumbers, cm⁻¹: 26, 32, 42, 97, 102, 142, 158, 193, 216, 269, 347, 357, 409, 453, 496, 509, 548, 633, 655, 666, 680, 724, 844, 883, 901, 916, 938, 945, 954, 968, 1007, 1015, 1023, 1061, 1160, 1195, 1222, 1229, 1261, 1293, 1299, 1321, 1346, 1360, 1399, 1419, 1452, 1461, 1473, 1516, 1651, 1701, 1716, 1816, 3030, 3062, 3083, 3110, 3146, 3148, 3153, 3191, 3194, 3238, 3245, 3773
Zero-point energy: 513.6 kJ/mol
Entropy at 298.15 K (vibrations below 60 cm^-1 counted as 60): 476.2 J/(mol K)
Rotational constants (GHz): 1.540, 0.399, 0.357

24
C=C/C=C/OCC(=C)CC(=O)O
H -2.674 3.311 0.109
H -0.981 2.263 -1.237
C 0.421 -2.749 -1.250
H 1.114 -1.045 -2.274
H -1.057 1.135 1.631
O 0.147 -3.427 -2.384
C 3.046 -0.994 0.295
H 3.812 -1.647 -0.100
H -0.532 -4.075 -2.155
C -1.332 1.753 0.788
C 1.838 -0.924 -0.262
C 1.484 -1.708 -1.490
H -3.899 3.580 2.186
C -0.705 1.645 -0.393
C -2.415 2.702 0.968
C -3.099 2.859 2.108
H 1.164 0.543 1.144
O -0.132 -2.981 -0.207
C 0.770 -0.050 0.315
H -2.870 2.269 2.985
H 3.296 -0.401 1.164
H -0.064 -0.657 0.675
H 2.359 -2.216 -1.894
O 0.310 0.814 -0.722

C=C/C=C/OCC(=C)CC(C)=O, C10H14O2

Vibrational wavenumbers, cm⁻¹: 24, 44, 54, 89, 114, 126, 135, 171, 198, 239, 318, 332, 360, 402, 448, 461, 468, 534, 620, 637, 669, 699, 834, 847, 856, 876, 902, 923, 948, 960, 970, 990, 1003, 1024, 1050, 1058, 1184, 1192, 1218, 1223, 1291, 1308, 1322, 1322, 1363, 1363, 1387, 1398, 1443, 1460, 1468, 1474, 1486, 1497, 1651, 1700, 1707, 1778, 3034, 3044, 3045, 3078, 3115, 3128, 3141, 3144, 3152, 3166, 3186, 3199, 3231, 3244
Zero-point energy: 571.4 kJ/mol
Entropy at 298.15 K (vibrations below 60 cm^-1 counted as 60): 486.1 J/(mol K)
Rotational constants (GHz): 1.585, 0.471, 0.442

26
C=C/C=C/OCC(=C)CC(C)=O
H 0.789 0.545 1.041
C 0.245 1.569 -1.921
O -1.322 2.898 1.194
H -1.787 -0.043 -1.561
C -1.535 0.451 -0.620
H -0.956 -2.287 1.124
C 0.623 -3.252 -0.796
H 1.150 2.154 -2.005
H -0.367 3.043 3.533
H 1.238 2.480 2.986
C -0.333 2.289 1.534
C 0.489 1.474 0.549
C -0.222 1.180 -0.735
C 1.424 -3.653 -1.791
C 0.164 2.295 2.955
C -0.072 -1.979 -0.774
C -0.839 -1.631 0.272
H -0.007 1.309 3.389
H 1.409 2.032 0.354
H -2.317 1.160 -0.363
O -1.552 -0.496 0.446
H 0.473 -3.905 0.058
H 1.595 -3.027 -2.656
H -0.275 1.321 -2.837
H 0.062 -1.317 -1.618
H 1.922 -4.610 -1.760